Calculated positions (Å) and forces (eV/Å, ±0.009), one bond to hydrogen stretched or pressed. Atoms in the order of the SMILES, hydrogens last

molecule	bond	relaxed length (Å)	length (Å)	force on H, away from its neighbour (eV/Å)	energy above the relaxed shape (eV)
C=CCCBc1ccncc1	C1–H13	1.082	1.299	-4.153	0.550
CC(=O)N/N=C\C=C/C(N)=O	N4–H15	1.010	1.213	-4.774	0.600
CC#C[C@@H](O)[C@H](O)CO	C4–H13	1.091	1.004	3.683	0.147
CC(=O)CCCOP(=O)(O)O	O11–H22	0.960	1.057	-3.638	0.195

C=CCCBc1ccncc1:

atom x y z Fx Fy Fz
C1 1.777 3.002 -0.359 2.373 -1.096 -2.601
C2 0.469 2.807 -0.517 0.158 -0.112 -0.268
C3 -0.153 2.118 -1.692 -0.023 -0.043 -0.012
C4 -0.809 0.795 -1.265 0.011 0.044 0.018
B5 0.207 -0.269 -0.738 -0.009 -0.011 0.013
C6 -0.127 -1.339 0.341 -0.002 -0.005 0.008
C7 0.844 -2.256 0.759 0.016 0.027 -0.040
C8 0.534 -3.204 1.727 0.011 -0.014 0.012
N9 -0.669 -3.307 2.298 -0.019 0.012 -0.001
C10 -1.605 -2.438 1.902 -0.008 0.006 -0.004
C11 -1.384 -1.452 0.949 0.015 -0.010 0.006
H12 2.174 3.483 0.523 0.177 -0.029 -0.084
H13 2.626 2.621 -1.266 -2.717 1.217 2.896
H14 -0.210 3.132 0.265 0.045 0.021 0.034
H15 0.616 1.921 -2.442 0.002 0.017 0.032
H16 -0.896 2.773 -2.150 -0.014 0.008 -0.001
H17 -1.280 0.329 -2.143 -0.011 -0.006 -0.012
H18 -1.626 0.992 -0.566 -0.004 -0.010 -0.005
H19 1.300 -0.307 -1.222 0.014 -0.001 -0.005
H20 1.837 -2.228 0.331 -0.025 0.001 0.011
H21 1.279 -3.914 2.062 0.003 -0.005 -0.002
H22 -2.573 -2.539 2.374 0.001 -0.001 0.003
H23 -2.190 -0.781 0.684 0.005 -0.007 0.005

CC(=O)N/N=C\C=C/C(N)=O:

atom x y z Fx Fy Fz
C1 0.282 -0.043 3.982 0.040 -0.009 -0.011
C2 -0.959 -0.039 3.140 -0.333 -0.029 -0.130
O3 -2.089 -0.098 3.580 0.048 0.004 0.050
N4 -0.778 0.047 1.774 -3.332 -0.295 -2.590
N5 0.459 0.029 1.227 -0.406 0.019 0.051
C6 0.581 0.103 -0.057 0.044 0.001 -0.102
C7 -0.501 0.292 -1.010 -0.017 0.010 0.054
C8 -0.416 0.186 -2.348 0.005 -0.014 -0.034
C9 0.802 -0.208 -3.106 -0.003 0.007 -0.009
N10 0.631 -0.202 -4.456 0.031 -0.012 0.014
O11 1.864 -0.509 -2.591 0.011 -0.001 0.005
H12 -0.022 -0.093 5.022 -0.002 0.004 -0.010
H13 0.906 -0.896 3.725 -0.006 0.010 0.001
H14 0.870 0.852 3.797 0.003 0.004 0.003
H15 -1.791 -0.034 1.112 3.881 0.274 2.774
H16 1.589 0.034 -0.432 0.007 -0.001 0.003
H17 -1.468 0.595 -0.624 0.059 0.016 -0.063
H18 -1.301 0.404 -2.932 -0.001 0.003 0.002
H19 -0.242 0.032 -4.884 -0.019 0.009 -0.011
H20 1.410 -0.464 -5.031 -0.012 0.000 0.003

CC#C[C@@H](O)[C@H](O)CO:

atom x y z Fx Fy Fz
C1 -2.650 2.091 1.026 -0.025 0.020 -0.003
C2 -1.350 1.473 0.790 0.035 -0.019 0.005
C3 -0.268 0.977 0.593 -0.076 -0.010 0.021
C4 1.023 0.324 0.384 -2.026 -1.950 2.030
O5 1.753 0.184 1.604 0.006 -0.030 0.091
C6 0.863 -1.051 -0.259 -0.063 -0.070 0.024
O7 2.134 -1.666 -0.361 0.019 0.023 0.038
C8 0.314 -0.985 -1.667 0.024 -0.013 0.011
O9 0.248 -2.273 -2.242 -0.003 0.004 -0.006
H10 -2.896 2.780 0.221 0.002 0.001 -0.006
H11 -2.641 2.651 1.959 -0.003 0.000 0.005
H12 -3.432 1.338 1.084 -0.001 -0.004 0.002
H13 1.606 0.885 -0.210 2.144 2.060 -2.174
H14 1.118 0.015 2.304 0.006 -0.006 0.001
H15 0.195 -1.657 0.364 0.003 -0.017 -0.004
H16 2.566 -1.555 0.493 -0.016 -0.003 -0.031
H17 0.952 -0.323 -2.262 -0.003 0.006 -0.007
H18 -0.696 -0.584 -1.658 -0.018 0.007 -0.001
H19 1.111 -2.675 -2.111 -0.005 0.001 0.003

CC(=O)CCCOP(=O)(O)O:

atom x y z Fx Fy Fz
C1 0.713 1.825 -1.495 0.010 0.027 0.006
C2 1.250 0.909 -0.434 -0.045 0.022 -0.004
O3 1.998 -0.007 -0.725 0.028 -0.029 -0.005
C4 0.840 1.171 0.997 0.022 -0.011 0.021
C5 -0.671 1.137 1.236 -0.025 0.012 -0.016
C6 -1.231 -0.264 1.143 0.017 -0.007 0.000
O7 -0.985 -0.758 -0.185 0.000 0.022 0.015
P8 -0.545 -2.280 -0.332 -0.132 -0.112 -0.077
O9 -1.428 -3.254 0.285 -0.002 0.003 0.039
O10 0.921 -2.333 0.212 0.036 0.013 0.009
O11 -0.417 -2.367 -1.905 -2.271 -2.253 -1.448
H12 1.355 1.785 -2.370 0.001 0.001 -0.004
H13 0.612 2.849 -1.136 -0.001 -0.020 -0.006
H14 -0.278 1.464 -1.773 -0.002 0.000 0.002
H15 1.219 2.163 1.252 -0.002 0.004 0.000
H16 1.344 0.444 1.634 -0.002 0.003 -0.005
H17 -1.187 1.785 0.526 0.007 -0.013 0.013
H18 -0.884 1.523 2.234 0.004 -0.004 -0.005
H19 -2.305 -0.280 1.316 -0.002 0.000 0.002
H20 -0.754 -0.917 1.877 -0.008 0.010 -0.007
H21 1.488 -1.600 -0.097 -0.005 -0.005 0.002
H22 -1.120 -3.054 -2.293 2.372 2.339 1.470